## Isomers (computed, isolated molecules, 298.15 K)

### C11H11ClO2 (±3 kJ/mol)

| isomer | relative enthalpy (kJ/mol) |
| --- | --- |
| Cc1ccc(C(=O)CCC(=O)Cl)cc1 | 0.0 |
| O=C(Cl)CCC(=O)Cc1ccccc1 | 14.7 |
| CCC(=O)CC(=O)c1ccc(Cl)cc1 | 35.9 |
| O=C(CCl)CCC(=O)c1ccccc1 | 40.5 |
| O=C(OCC1CC1)c1cccc(Cl)c1 | 92.5 |

### C10H12N2O3S (±1.1 kJ/mol)

| isomer | relative enthalpy (kJ/mol) |
| --- | --- |
| C=C[C@@H](S)c1nnc(C(=O)[C@@H]2CCOC2)o1 | 0.0 |
| C=C[C@@H](S)c1nnc(C(=O)[C@H]2CCOC2)o1 | 1.0 |

### C9H17OP (±0.9 kJ/mol)

| isomer | relative enthalpy (kJ/mol) |
| --- | --- |
| CP(C)[C@@]12CCOC[C@@H]1CC2 | 0.0 |
| CP(C)[C@@]12CCOC[C@H]1CC2 | 65.1 |

### C12H13N5O3S (±1.3 kJ/mol)

| isomer | relative enthalpy (kJ/mol) |
| --- | --- |
| O=S(=O)(Nc1cnc2nocc2c1)[C@@H]1C[C@H]1/N=N/C1CC1 | 0.0 |
| O=S(=O)(Nc1cnc2nocc2c1)[C@@H]1C[C@@H]1/N=N/C1CC1 | 15.4 |
| O=S(=O)(Nc1cnc2nocc2c1)[C@@H]1C[C@@H]1/N=N\C1CC1 | 50.0 |

### C10H11NOS (±2 kJ/mol)

| isomer | relative enthalpy (kJ/mol) |
| --- | --- |
| CSc1cccc2cc(CO)[nH]c12 | 0.0 |
| CSc1cc2cccc(CO)c2[nH]1 | 0.6 |
| COc1cc2cccc(SC)c2[nH]1 | 30.4 |
| COc1cccc2cc(SC)[nH]c12 | 37.3 |
| CN(C)c1ccc(-c2cccs2)o1 | 108.9 |
| CN(C)c1ccc(-c2ccco2)s1 | 124.8 |

### C12H15N3OS (±1.1 kJ/mol)

| isomer | relative enthalpy (kJ/mol) |
| --- | --- |
| C#C[C@@H]1CCCCC[C@@H]1C(=O)Nc1cnns1 | 0.0 |
| C#C[C@@H]1CCCCC[C@H]1C(=O)Nc1cnns1 | 0.6 |